Bracelet cut from diamond, C38H66, heated, 1.5 ps at each temperature, calculated:

| temperature (K) | bonds left from before heating | pieces | outcome |
| --- | --- | --- | --- |
| 300 | 100% | 1 | holds its shape |
| 700 | 100% | 1 | holds its shape |
| 1100 | 100% | 1 | holds its shape |
| 1600 | 100% | 1 | bends but holds |
| 2200 | 100% | 1 | holds its shape |

Dumbbell cut from potassium bromide, K15Br15:

Root-mean-square spreads of the atoms along three axes (Å): as cut 9.4 × 2.2 × 2.0, relaxed 6.6 × 2.2 × 2.0

Energy released: 13.0 eV, ±2%

As cut (Å):
K (-12.78, 0.00, -0.02); K (-9.58, -3.22, -0.03); Br (-9.57, -3.20, 3.16); K (-9.60, -0.00, -3.20); Br (-9.62, -0.02, -0.01); K (-9.61, -0.00, 3.19); K (-9.59, 3.20, -0.01); Br (-6.39, -3.20, -0.01); Br (-6.38, -0.01, -3.17); K (-6.37, -0.02, -0.02); Br (-6.39, 0.04, 3.20); Br (-3.20, 0.01, 0.01); K (0.00, -0.02, 0.02); Br (3.18, 0.01, -0.01); K (6.41, -0.03, 0.01); Br (9.59, -3.21, -3.20); K (9.61, -3.22, -0.02); Br (9.61, -3.19, 3.17); K (9.61, -0.02, -3.20); Br (9.61, 0.04, 0.01); K (9.62, -0.00, 3.20); K (9.60, 3.21, 0.01); Br (9.58, 3.17, 3.19); K (12.79, -3.19, -3.19); Br (12.79, -3.20, 0.04); K (12.81, -3.19, 3.21); Br (12.81, -0.04, -3.22); K (12.80, -0.02, -0.00); Br (12.83, 0.02, 3.23); Br (12.79, 3.22, -0.03)

Relaxed (Å):
K (-7.87, 2.58, 1.59); K (-6.50, -0.96, -0.25); Br (-6.53, 0.01, 2.70); K (-5.12, 2.86, -1.81); Br (-7.96, 1.56, -1.32); K (-3.74, 1.34, 2.13); K (-2.33, 5.20, 0.56); Br (-3.64, 0.16, -0.83); Br (-2.34, 4.24, -2.34); K (-0.86, 1.62, -1.41); Br (-5.16, 4.09, 1.23); Br (-0.87, 2.69, 1.77); K (2.00, 1.47, 1.90); Br (2.13, 0.77, -1.08); K (5.17, 0.14, -0.71); Br (7.68, -6.66, -2.74); K (7.39, -5.86, 0.28); Br (7.04, -5.38, 3.37); K (6.73, -3.81, -3.45); Br (6.16, -2.92, -0.46); K (6.06, -2.48, 2.73); K (7.88, 1.50, 2.41); Br (4.89, 0.49, 2.57); K (10.52, -5.40, -2.67); Br (10.41, -4.72, 0.37); K (9.91, -4.26, 3.38); Br (9.55, -2.61, -3.50); K (9.27, -1.69, -0.45); Br (9.04, -1.33, 2.91); Br (8.06, 1.27, -0.60)

Fish cut from silicon carbide, C13H34Si15, heated, 1.5 ps at each temperature:

temperature (K): 300, 700, 1100, 1600, 2200
bonds left from before heating: 100%, 100%, 100%, 100%, 97%
pieces: 1, 1, 1, 1, 1
outcome: holds its shape, holds its shape, holds its shape, holds its shape, holds its shape

Stick-man cut from magnesium oxide, Mg13O13, heated, 1.5 ps at each temperature:

| temperature (K) | bonds left from before heating | pieces | outcome |
| --- | --- | --- | --- |
| 300 | 100% | 1 | bends but holds |
| 700 | 100% | 1 | bends but holds |
| 1100 | 100% | 1 | folds up |
| 1600 | 100% | 1 | bends but holds |
| 2200 | 75% | 1 | rearranges |